## Reaction thermochemistry, computed (isolated molecules, 298.15 K, machine-learned potential, ±2 kJ/mol)

reaction	type	heat of reaction (kJ/mol)	Gibbs energy of reaction (kJ/mol)
C=CC(=O)CC(C)=O + CO -> C=CC(=O)CC(C)(O)OC	addition of methanol to the carbonyl group	-45.9	11.4
C=CC(=O)CC(C)=O + C#N -> C=CC(=O)CC(C)(O)C#N	addition of hydrogen cyanide to the carbonyl group	-52.6	-2.5
C=CC(=O)CC(C)=O + O -> C=CC(=O)CC(C)(O)O	hydration of the carbonyl group	-31.1	19.9
C=CC(=O)CC(C)=O + O -> CC(=O)CC(=O)C(C)O	addition of water to the C=C bond	-51.6	-2.8
C=CC(=O)CC(C)=O + CN -> C=CC(=O)CC(C)=NC + O	imine formation with methylamine	-4.5	-0.6
C=CC(=O)CC(C)=O + CO -> C=CC(O)(CC(C)=O)OC	addition of methanol to the carbonyl group	-44.4	11.0
C=CC(=O)CC(C)=O + BrBr -> CC(=O)CC(=O)C(Br)CBr	addition of bromine to the C=C bond	-106.8	-59.1
C=CC(=O)CC(C)=O + Cl -> CC(=O)CC(=O)C(C)Cl	addition of hydrogen chloride to the C=C bond	-60.3	-17.6
NCC1CCN(Br)C1 + C -> CC1CCN(Br)C1 + CN	exchange of groups with methane	20.7	12.5
NCC1CCN(Br)C1 + ClCl -> NCC1(Cl)CCN(Br)C1 + Cl	chlorination of a saturated carbon	-136.5	-131.8
NCC1CCN(Br)C1 + ClCl -> NCC1CCN(Br)C1Cl + Cl	chlorination of a saturated carbon	-141.1	-137.4
CC(=O)NCC=CS + Br -> CC(=O)NCCC(S)Br	addition of hydrogen bromide to the C=C bond	-62.6	-15.0
CC(=O)NCC=CS + Cl -> CC(=O)NCC(Cl)CS	addition of hydrogen chloride to the C=C bond	-64.9	-22.7
CC(=O)NCC=CS + O -> CC(=O)NCC(O)CS	addition of water to the C=C bond	-51.5	-3.0
CC(=O)NCC=CS + O -> CC(=O)NCCC(O)S	addition of water to the C=C bond	-53.6	-5.2
CC(=O)NCC=CS + ClCl -> O=C(CCl)NCC=CS + Cl	chlorination of a saturated carbon	-106.8	-106.4
CC(=O)NCC=CS + [H][H] -> CC(=O)NCCCS	hydrogenation of the C=C bond	-117.6	-84.7
CC(=O)NCC=CS + ClCl -> CC(=O)NC(Cl)C=CS + Cl	chlorination of a saturated carbon	-119.7	-122.5
CC(=O)NCC=CS + C=CC=C -> CC(=O)NCC1CC=CCC1S	Diels-Alder reaction with 1,3-butadiene	-167.5	-104.9
CC#CC1C=COC1 + Br -> CC#CC1COC(Br)C1	addition of hydrogen bromide to the C=C bond	-78.8	-33.5
CC#CC1C=COC1 + [H][H] -> CC#CC1CCOC1	hydrogenation of the C=C bond	-109.9	-74.9
CC#CC1C=COC1 + BrBr -> CC#CC1COC(Br)C1Br	addition of bromine to the C=C bond	-113.1	-64.3
CC#CC1C=COC1 + O -> CC#CC1COC(O)C1	addition of water to the C=C bond	-70.8	-23.7
CC#CC1C=COC1 + Cl -> CC#CC1COC(Cl)C1	addition of hydrogen chloride to the C=C bond	-72.1	-27.1
CC#CC1C=COC1 + O -> CC#CC1COCC1O	addition of water to the C=C bond	-38.3	9.4
CC#CC1C=COC1 + [H][H] -> CC=CC1C=COC1	hydrogenation of the C#C bond to C=C	-167.3	-127.0
CC#CC1C=COC1 + Cl -> CC#CC1COCC1Cl	addition of hydrogen chloride to the C=C bond	-49.4	-4.4
CC(S)CCO + ClCl -> CC(S)C(Cl)CO + Cl	chlorination of a saturated carbon	-129.4	-127.0
CC(S)CCO -> C=CC(C)S + O	loss of water	37.4	-11.0
CC(S)CCO -> CC(S)CC=O + [H][H]	loss of hydrogen from the alcohol	70.6	33.7
CC(S)CCO + ClCl -> OCCC(S)CCl + Cl	chlorination of a saturated carbon	-117.9	-116.3
CC(S)CCO + C -> CC(C)S + CCO	exchange of groups with methane	13.7	3.0
C=C=CO + BrBr -> C=C(Br)C(O)Br	addition of bromine to the C=C bond	-169.8	-121.9
C=C=CO + [H][H] -> C=CCO	hydrogenation of the C=C bond	-163.4	-126.8
C=C=CO + [H][H] -> CC=CO	hydrogenation of the C=C bond	-187.6	-153.2
C=C=CO + O -> C=CC(O)O	addition of water to the C=C bond	-118.3	-70.3
C=C=CO + Cl -> CC(Cl)=CO	addition of hydrogen chloride to the C=C bond	-140.2	-94.4
C=C=CO + Br -> C=C(Br)CO	addition of hydrogen bromide to the C=C bond	-113.1	-67.9
C=C=CO + Br -> CC(Br)=CO	addition of hydrogen bromide to the C=C bond	-146.1	-100.2
C=C=CO + O -> OC=CCO	addition of water to the C=C bond	-104.9	-55.8
C#CCC1CCCCC1 + ClCl -> C#CCC1(Cl)CCCCC1 + Cl	chlorination of a saturated carbon	-139.3	-134.7
C#CCC1CCCCC1 + ClCl -> C#CCC1CCCCC1Cl + Cl	chlorination of a saturated carbon	-135.4	-132.5
C#CCC1CCCCC1 + C -> C#C + CCC1CCCCC1	exchange of groups with methane	34.4	34.3
C#CCC1CCCCC1 + [H][H] -> C=CCC1CCCCC1	hydrogenation of the C#C bond to C=C	-158.3	-121.0
C#CCC1CCCCC1 + C -> C#CC + CC1CCCCC1	exchange of groups with methane	10.6	5.6
C=CCCNC(C)=O + Br -> CC(=O)NCCCCBr	addition of hydrogen bromide to the C=C bond	-74.7	-26.7
C=CCCNC(C)=O + Br -> CC(=O)NCCC(C)Br	addition of hydrogen bromide to the C=C bond	-86.1	-39.0
C=CCCNC(C)=O + O -> CC(=O)NCCCCO	addition of water to the C=C bond	-46.5	7.4
C=CCCNC(C)=O + O -> C=CCCN + CC(=O)O	hydrolysis of the C(=O)-N bond	25.3	21.2
C=CCCNC(C)=O + Cl -> CC(=O)NCCCCCl	addition of hydrogen chloride to the C=C bond	-65.4	-18.1
C=CCCNC(C)=O + [H][H] -> CCCCNC(C)=O	hydrogenation of the C=C bond	-123.8	-85.9
C=CCCNC(C)=O + C=CC=C -> CC(=O)NCCC1CC=CCC1	Diels-Alder reaction with 1,3-butadiene	-162.3	-99.2
C=CCCNC(C)=O + Cl -> CC(=O)NCCC(C)Cl	addition of hydrogen chloride to the C=C bond	-77.8	-31.5